Reaction energies, computed (isolated molecules, 298.15 K, ±0.03 eV)

reaction: type | heat of reaction (eV) | Gibbs energy of reaction (eV)
CC(C)C1CCC(=O)C(C2CC2)C1 + hydrogen, [H][H] ⇌ CCCC1CC(C(C)C)CCC1=O: opening of the three-membered ring with hydrogen | -1.579 | -1.245
CC(C)C1CCC(=O)C(C2CC2)C1 + hydrogen, [H][H] ⇌ CC(C)C1CCC(=O)C(C(C)C)C1: opening of the three-membered ring with hydrogen | -1.596 | -1.233
CC(C)C1CCC(=O)C(C2CC2)C1 + hydroxylamine, NO ⇌ CC(C)C1CCC(=NO)C(C2CC2)C1 + water, O: oxime formation | -0.466 | -0.391
CC(C)C1CCC(=O)C(C2CC2)C1 + chlorine, ClCl ⇌ CC(CCl)C1CCC(=O)C(C2CC2)C1 + hydrogen chloride, Cl: chlorination of a saturated carbon | -1.184 | -1.143
NC(=O)N1CCOC(N)C1 + water, O ⇌ ammonia, N + NC1CN(C(=O)O)CCO1: hydrolysis of the C(=O)-N bond | -0.062 | -0.059
NC(=O)N1CCOC(N)C1 + chlorine, ClCl ⇌ NC(=O)N1CC(N)OC(Cl)C1 + hydrogen chloride, Cl: chlorination of a saturated carbon | -1.381 | -1.350
NC(=O)N1CCOC(N)C1 + chlorine, ClCl ⇌ NC(=O)N1CCOC(N)(Cl)C1 + hydrogen chloride, Cl: chlorination of a saturated carbon | -1.519 | -1.465
ON=CNc1ncc(C(F)(F)S)cn1 + methane, C ⇌ Cc1cnc(NC=NO)nc1 + FC(F)S: exchange of groups with methane | 0.214 | 0.063
ON=CNc1ncc(C(F)(F)S)cn1 + hydrogen, [H][H] ⇌ ONCNc1ncc(C(F)(F)S)cn1: hydrogenation of the C=N bond | -0.425 | -0.056
ON=CNc1ncc(C(F)(F)S)cn1 + chlorine, ClCl ⇌ ON=CNc1ncc(C(F)(F)S)c(Cl)n1 + hydrogen chloride, Cl: chlorination of the aromatic ring | -1.194 | -1.158
ON=CNc1ncc(C(F)(F)S)cn1 + nitric acid, O[N+](=O)[O-] ⇌ O=[N+]([O-])c1nc(NC=NO)ncc1C(F)(F)S + water, O: nitration of the aromatic ring with nitric acid | -0.966 | -0.892
CC(=O)Oc1cscc1CO + chlorine, ClCl ⇌ CC(=O)Oc1c(CO)csc1Cl + hydrogen chloride, Cl: chlorination of the aromatic ring | -1.070 | -1.056
CC(=O)Oc1cscc1CO + methane, C ⇌ CC(=O)Oc1cscc1C + methanol, CO: exchange of groups with methane | 0.258 | 0.133
CC(=O)Oc1cscc1CO + nitric acid, O[N+](=O)[O-] ⇌ CC(=O)Oc1csc([N+](=O)[O-])c1CO + water, O: nitration of the aromatic ring with nitric acid | -1.086 | -1.023
CC(=O)Oc1cscc1CO + water, O ⇌ acetic acid, CC(=O)O + OCc1cscc1O: hydrolysis of the C(=O)-O bond | -0.076 | -0.136
CC(=O)OCC(=O)C=CCC=O + water, O ⇌ CC(=O)OCC(=O)C(O)CCC=O: addition of water to the C=C bond | -0.555 | -0.026
CC(=O)OCC(=O)C=CCC=O + hydroxylamine, NO ⇌ CC(=O)OCC(=O)C=CCC=NO + water, O: oxime formation | -0.551 | -0.484
CC(=O)OCC(=O)C=CCC=O + methylamine, CN ⇌ CN=CCC=CC(=O)COC(C)=O + water, O: imine formation with methylamine | -0.210 | -0.153
CC(=O)OCC(=O)C=CCC=O + water, O ⇌ CC(=O)OCC(=O)CC(O)CC=O: addition of water to the C=C bond | -0.562 | -0.042
C=NC(=O)CCC(=O)O + chlorine, ClCl ⇌ C=NC(=O)CC(Cl)C(=O)O + hydrogen chloride, Cl: chlorination of a saturated carbon | -0.986 | -0.968
C=NC(=O)CCC(=O)O + hydrogen, [H][H] ⇌ CNC(=O)CCC(=O)O: hydrogenation of the C=N bond | -1.576 | -1.216
C=NC(=O)CCC(=O)O + methane, C ⇌ C=NC(C)=O + propionic acid, CCC(=O)O: exchange of groups with methane | 0.182 | 0.053
C=NC(=O)CCC(=O)O + methylamine, CN ⇌ C=NC(=O)CCC(=O)NC + water, O: condensation of the acid with methylamine | -0.307 | -0.283
C=CCCC(=N)CCl + 1,3-butadiene, C=CC=C ⇌ N=C(CCl)CCC1CC=CCC1: Diels-Alder reaction with 1,3-butadiene | -1.735 | -1.083
C=CCCC(=N)CCl + hydrogen, [H][H] ⇌ CCCCC(=N)CCl: hydrogenation of the C=C bond | -1.312 | -0.963
C=CCCC(=N)CCl + bromine, BrBr ⇌ N=C(CCl)CCC(Br)CBr: addition of bromine to the C=C bond | -1.369 | -0.856
C=CCCC(=N)CCl + hydrogen bromide, Br ⇌ CC(Br)CCC(=N)CCl: addition of hydrogen bromide to the C=C bond | -0.956 | -0.471
COC(O)CB(O)O + chlorine, ClCl ⇌ COC(O)(Cl)CB(O)O + hydrogen chloride, Cl: chlorination of a saturated carbon | -1.467 | -1.444
COC(O)CB(O)O + methane, C ⇌ CB(O)O + COC(C)O: exchange of groups with methane | 0.173 | 0.037
COC(O)CB(O)O ⇌ COC=CB(O)O + water, O: loss of water | 0.580 | 0.081
COC(O)CB(O)O ⇌ COC(=O)CB(O)O + hydrogen, [H][H]: loss of hydrogen from the alcohol | -0.024 | -0.403
COC(=O)CC=NCCc1ccccc1 + methane, C ⇌ C=NCCc1ccccc1 + CCC(=O)OC: exchange of groups with methane | 0.353 | 0.205
COC(=O)CC=NCCc1ccccc1 + water, O ⇌ methanol, CO + O=C(O)CC=NCCc1ccccc1: hydrolysis of the C(=O)-O bond | 0.175 | 0.124
COC(=O)CC=NCCc1ccccc1 + chlorine, ClCl ⇌ COC(=O)CC=NCCc1ccc(Cl)cc1 + hydrogen chloride, Cl: chlorination of the aromatic ring | -1.204 | -1.193
COC(=O)CC=NCCc1ccccc1 + chlorine, ClCl ⇌ COC(=O)CC=NCC(Cl)c1ccccc1 + hydrogen chloride, Cl: chlorination of a saturated carbon | -1.234 | -1.227
CN(C)C1CCCCC1[N+](=O)[O-] + chlorine, ClCl ⇌ CN(C)C1CC(Cl)CCC1[N+](=O)[O-] + hydrogen chloride, Cl: chlorination of a saturated carbon | -1.350 | -1.329
CN(C)C1CCCCC1[N+](=O)[O-] + 3 hydrogen, [H][H] ⇌ CN(C)C1CCCCC1N + 2 water, O: reduction of the nitro group with hydrogen | -4.462 | -4.310
CN(C)C1CCCCC1[N+](=O)[O-] + chlorine, ClCl ⇌ CN(C)C1CCCCC1(Cl)[N+](=O)[O-] + hydrogen chloride, Cl: chlorination of a saturated carbon | -1.069 | -1.015
Cc1cc(C#N)no1 + water, O ⇌ Cc1cc(C(N)=O)no1: addition of water to the C≡N bond | -1.031 | -0.554
Cc1cc(C#N)no1 + chlorine, ClCl ⇌ Cc1onc(C#N)c1Cl + hydrogen chloride, Cl: chlorination of the aromatic ring | -1.028 | -1.017
Cc1cc(C#N)no1 + methane, C ⇌ hydrogen cyanide, C#N + Cc1cc(C)on1: exchange of groups with methane | 0.085 | 0.058
Cc1cc(C#N)no1 + chlorine, ClCl ⇌ N#Cc1cc(CCl)on1 + hydrogen chloride, Cl: chlorination of a saturated carbon | -0.961 | -0.940
C=Cc1ccc(F)s1 + 1,3-butadiene, C=CC=C ⇌ Fc1ccc(C2CC=CCC2)s1: Diels-Alder reaction with 1,3-butadiene | -1.596 | -0.961
C=Cc1ccc(F)s1 + hydrogen chloride, Cl ⇌ CC(Cl)c1ccc(F)s1: addition of hydrogen chloride to the C=C bond | -0.544 | -0.083
C=Cc1ccc(F)s1 + water, O ⇌ CC(O)c1ccc(F)s1: addition of water to the C=C bond | -0.379 | 0.102
C=Cc1ccc(F)s1 + methane, C ⇌ ethylene, C=C + Cc1ccc(F)s1: exchange of groups with methane | 0.349 | 0.297